## Conformers (calculated, isolated molecules, atoms numbered as in the SMILES, hydrogens last, ±0.1 kcal/mol)

### C=C[C@@H](C=O)O/C=C\SC

conformer: shape, ΔE (kcal/mol)
1: C1-C2-C3-C4 -114°; C2-C3-C4-O5 -85°; C2-C3-O6-C7 171°; C3-O6-C7-C8 147°; C7-C8-S9-C10 -168°, 0.00
2: C1-C2-C3-C4 -111°; C2-C3-C4-O5 -78°; C2-C3-O6-C7 81°; C3-O6-C7-C8 -155°; C7-C8-S9-C10 -53°, 0.31
3: C1-C2-C3-C4 -122°; C2-C3-C4-O5 -79°; C2-C3-O6-C7 164°; C3-O6-C7-C8 153°; C7-C8-S9-C10 42°, 1.04
4: C1-C2-C3-C4 112°; C2-C3-C4-O5 -82°; C2-C3-O6-C7 68°; C3-O6-C7-C8 165°; C7-C8-S9-C10 -167°, 1.12

### C=C[C@@H](C=O)O/C=C/c1ccc(Cl)cc1

1: C1-C2-C3-C4 -115°; C2-C3-C4-O5 -85°; C2-C3-O6-C7 175°; C3-O6-C7-C8 -2°; C7-C8-C9-C10 -23°, 0.00
2: C1-C2-C3-C4 -114°; C2-C3-C4-O5 -72°; C2-C3-O6-C7 84°; C3-O6-C7-C8 -10°; C7-C8-C9-C10 154°, 0.57
3: C1-C2-C3-C4 34°; C2-C3-C4-O5 -90°; C2-C3-O6-C7 173°; C3-O6-C7-C8 -2°; C7-C8-C9-C10 159°, 0.96
4: C1-C2-C3-C4 -113°; C2-C3-C4-O5 -75°; C2-C3-O6-C7 78°; C3-O6-C7-C8 173°; C7-C8-C9-C10 -25°, 1.34
5: C1-C2-C3-C4 94°; C2-C3-C4-O5 -72°; C2-C3-O6-C7 75°; C3-O6-C7-C8 -3°; C7-C8-C9-C10 155°, 1.45

### C=C[C@@H](CC#N)O/C=C/C(C)C

1: C1-C2-C3-C4 101°; C2-C3-C4-C5 -66°; C2-C3-O7-C8 75°; C3-O7-C8-C9 0°; C8-C9-C10-C11 119°, 0.00
2: C1-C2-C3-C4 109°; C2-C3-C4-C5 -176°; C2-C3-O7-C8 78°; C3-O7-C8-C9 0°; C8-C9-C10-C11 123°, 0.47
3: C1-C2-C3-C4 112°; C2-C3-C4-C5 55°; C2-C3-O7-C8 161°; C3-O7-C8-C9 -3°; C8-C9-C10-C11 -119°, 1.09
4: C1-C2-C3-C4 104°; C2-C3-C4-C5 -68°; C2-C3-O7-C8 163°; C3-O7-C8-C9 147°; C8-C9-C10-C11 120°, 1.56
5: C1-C2-C3-C4 112°; C2-C3-C4-C5 55°; C2-C3-O7-C8 161°; C3-O7-C8-C9 -4°; C8-C9-C10-C11 121°, 1.77

### C=C[C@@H](CC#N)O/C=C\C(C)C

1: C1-C2-C3-C4 114°; C2-C3-C4-C5 -66°; C2-C3-O7-C8 69°; C3-O7-C8-C9 177°; C8-C9-C10-C11 115°, 0.00
2: C1-C2-C3-C4 -122°; C2-C3-C4-C5 -64°; C2-C3-O7-C8 161°; C3-O7-C8-C9 154°; C8-C9-C10-C11 -138°, 0.12
3: C1-C2-C3-C4 119°; C2-C3-C4-C5 -177°; C2-C3-O7-C8 75°; C3-O7-C8-C9 159°; C8-C9-C10-C11 131°, 0.27
4: C1-C2-C3-C4 112°; C2-C3-C4-C5 61°; C2-C3-O7-C8 169°; C3-O7-C8-C9 136°; C8-C9-C10-C11 -121°, 0.36
5: C1-C2-C3-C4 105°; C2-C3-C4-C5 -68°; C2-C3-O7-C8 162°; C3-O7-C8-C9 154°; C8-C9-C10-C11 -131°, 0.61

### C=C[C@@H](CC#N)O/C=C/C(N)=O

1: C1-C2-C3-C4 100°; C2-C3-C4-C5 -66°; C2-C3-O7-C8 74°; C3-O7-C8-C9 -1°; C8-C9-C10-N11 180°, 0.00
2: C1-C2-C3-C4 118°; C2-C3-C4-C5 -65°; C2-C3-O7-C8 69°; C3-O7-C8-C9 -180°; C8-C9-C10-N11 -180°, 0.52
3: C1-C2-C3-C4 122°; C2-C3-C4-C5 56°; C2-C3-O7-C8 69°; C3-O7-C8-C9 -176°; C8-C9-C10-N11 -179°, 0.55
4: C1-C2-C3-C4 107°; C2-C3-C4-C5 -74°; C2-C3-O7-C8 160°; C3-O7-C8-C9 0°; C8-C9-C10-N11 180°, 0.61
5: C1-C2-C3-C4 122°; C2-C3-C4-C5 -177°; C2-C3-O7-C8 72°; C3-O7-C8-C9 -178°; C8-C9-C10-N11 -180°, 0.70

### C=C[C@@H](CC#N)O/C=C/CF

1: C1-C2-C3-C4 103°; C2-C3-C4-C5 -65°; C2-C3-O7-C8 76°; C3-O7-C8-C9 -2°; C8-C9-C10-F11 -112°, 0.00
2: C1-C2-C3-C4 109°; C2-C3-C4-C5 -177°; C2-C3-O7-C8 78°; C3-O7-C8-C9 -1°; C8-C9-C10-F11 113°, 0.23
3: C1-C2-C3-C4 109°; C2-C3-C4-C5 -72°; C2-C3-O7-C8 159°; C3-O7-C8-C9 1°; C8-C9-C10-F11 111°, 0.75
4: C1-C2-C3-C4 116°; C2-C3-C4-C5 -65°; C2-C3-O7-C8 68°; C3-O7-C8-C9 175°; C8-C9-C10-F11 112°, 0.87
5: C1-C2-C3-C4 -108°; C2-C3-C4-C5 63°; C2-C3-O7-C8 78°; C3-O7-C8-C9 -4°; C8-C9-C10-F11 113°, 0.91